A distorted molecule, calculated forces (kcal/mol/Å, ±0.2) and positions (Å). Atoms in the order of the SMILES, hydrogens last

O=C(O)[C@@H]1C[C@H]1/C=C\C1CC1

Energy above the relaxed shape: 13.3 kcal/mol

23
forces, positions
O -67.8 -40.7 92.2 1.700 -2.365 -1.978
C 116.3 65.4 -154.2 0.986 -2.838 -0.964
O -4.1 -35.8 40.7 1.474 -3.821 -0.289
C -37.5 -0.8 27.6 -0.260 -2.283 -0.624
C 2.0 2.5 -1.2 -1.144 -1.681 -1.684
C 0.0 1.7 -2.3 -0.452 -0.773 -0.724
C -0.4 -1.8 0.0 -1.222 -0.105 0.340
C 0.7 1.4 0.8 -0.906 1.056 0.924
C 0.3 -0.7 -0.7 0.271 1.893 0.646
C -0.2 0.4 0.0 0.120 3.395 0.708
C -0.5 -0.1 1.0 0.875 2.681 1.784
H -2.8 8.3 -6.6 2.335 -4.081 -0.640
H -7.6 3.5 2.2 -0.720 -2.790 0.210
H 1.2 -0.6 0.5 -0.764 -1.718 -2.693
H 0.0 -0.8 0.9 -2.207 -1.824 -1.563
H 0.4 -1.7 -0.1 0.409 -0.257 -1.121
H -0.3 -0.1 0.2 -2.125 -0.613 0.660
H 0.0 -0.2 -0.5 -1.575 1.436 1.691
H -0.2 0.1 0.1 0.970 1.522 -0.089
H -0.1 0.0 0.2 -0.861 3.778 0.947
H 0.0 -0.1 -0.1 0.679 3.982 -0.004
H 0.2 0.0 0.0 1.949 2.781 1.807
H 0.3 0.1 -0.5 0.404 2.581 2.751